Computed proton affinities (isolated molecules, 298.15 K, from a machine-learned potential, ±0.5 kcal/mol)

C#CCC(C)=CC1CO1:

ion formed	atom	proton affinity (kcal/mol)
C#CCC(C)=CC1C[OH+]1	O	200.2

C#CCC(C)=CCN:

ion formed	atom	proton affinity (kcal/mol)
C#CCC(C)=CC[NH3+]	N	227.5

C#CCC(C)=Cc1ccc(OC)cc1:

ion formed	atom	proton affinity (kcal/mol)
C#CCC(C)=Cc1ccc([OH+]C)cc1	O	190.2